# Bond dissociation enthalpies, calculated (gas phase, 298.15 K, some bonds left out, from a machine-learned potential, ±2 kJ/mol)

## C=CC(OC#N)C(F)(F)F

bond: radicals formed, bond dissociation enthalpy (kJ/mol)
C-O: C=C[CH]C(F)(F)F + N#C[O], 196.8
C-C: C=C[CH]OC#N + F[C](F)F, 333.1
C-H: C=C[C](OC#N)C(F)(F)F + [H], 367.9
C-C: [CH]=C + N#CO[CH]C(F)(F)F, 431.6
C-O: C=CC([O])C(F)(F)F + [C]#N, 449.0
C-H: C=[C]C(OC#N)C(F)(F)F + [H], 466.5
C-H: [CH]=CC(OC#N)C(F)(F)F + [H], 469.2
C-F: C=CC(OC#N)[C](F)F + [F], 524.9

## COc1cncc(Br)c1

C-O: [CH3] + [O]c1cncc(Br)c1, 278.8
C-Br: COc1c[c]cnc1 + [Br], 340.8
C-H: [CH2]Oc1cncc(Br)c1 + [H], 411.2
C-O: C[O] + Brc1c[c]cnc1, 425.3
C-H: COc1[c]ncc(Br)c1 + [H], 445.3
C-H: COc1cn[c]c(Br)c1 + [H], 457.9
C-H: COc1[c]c(Br)cnc1 + [H], 475.2

## CC(C)c1cccc2cc(C3CC3)[nH]c12

C-C: [CH3] + C[CH]c1cccc2cc(C3CC3)[nH]c12, 314.3
C-H: C[C](C)c1cccc2cc(C3CC3)[nH]c12 + [H], 363.4
N-H: CC(C)c1cccc2c1[N]C(C1CC1)=C2 + [H], 367.3
C-H: CC(C)c1cccc2cc([C]3CC3)[nH]c12 + [H], 399.6
C-H: [CH2]C(C)c1cccc2cc(C3CC3)[nH]c12 + [H], 418.8
C-C: C[CH]C + [c]1cccc2cc(C3CC3)[nH]c12, 422.9
C-H: CC(C)c1cccc2cc(C3[CH]C3)[nH]c12 + [H], 454.7
C-H: CC(C)c1[c]ccc2cc(C3CC3)[nH]c12 + [H], 469.6
C-H: CC(C)c1c[c]cc2cc(C3CC3)[nH]c12 + [H], 471.8
C-H: CC(C)c1cc[c]c2cc(C3CC3)[nH]c12 + [H], 473.4
C-C: CC(C)c1cccc2c[c][nH]c12 + [CH]1CC1, 500.7
C-H: CC(C)c1cccc2[c]c(C3CC3)[nH]c12 + [H], 500.8

## COC(=O)C1CO1

C-O: [CH3] + [O]C(=O)C1CO1, 372.3
C-C: CO[C]=O + [CH]1CO1, 404.0
C-H: [CH2]OC(=O)C1CO1 + [H], 417.0
C-O: C[O] + O=[C]C1CO1, 419.7
C-H: COC(=O)[C]1CO1 + [H], 424.8
C-H: COC(=O)C1[CH]O1 + [H], 436.3

## O=CN(CCl)CCC(=O)O

C-Cl: [CH2]N(C=O)CCC(=O)O + [Cl], 332.8
C-C: [CH2]N(C=O)CCl + [CH2]C(=O)O, 347.1
C-N: O=C[N]CCC(=O)O + [CH2]Cl, 397.3
C-C: [CH2]CN(C=O)CCl + O=[C]O, 397.4
C-H: O=[C]N(CCl)CCC(=O)O + [H], 398.8
C-N: [CH]=O + O=C(O)CC[N]CCl, 399.8
C-H: O=CN([CH]Cl)CCC(=O)O + [H], 403.1
C-H: O=CN(CCl)C[CH]C(=O)O + [H], 404.6
C-H: O=CN([CH]CC(=O)O)CCl + [H], 413.4
C-N: O=C[N]CCl + [CH2]CC(=O)O, 414.9
C-O: O=[C]CCN(C=O)CCl + [OH], 462.0
O-H: [O]C(=O)CCN(C=O)CCl + [H], 464.1

## CC(=O)OOC(=O)CCc1ccccc1

O-O: CC([O])=O + [O]C(=O)CCc1ccccc1, 148.5
C-C: [CH2]C(=O)OOC(C)=O + [CH2]c1ccccc1, 314.6
C-O: CC(=O)O[O] + O=[C]CCc1ccccc1, 359.0
C-O: C[C]=O + [O]OC(=O)CCc1ccccc1, 360.6
C-H: CC(=O)OOC(=O)C[CH]c1ccccc1 + [H], 372.4
C-H: CC(=O)OOC(=O)[CH]Cc1ccccc1 + [H], 396.3
C-H: [CH2]C(=O)OOC(=O)CCc1ccccc1 + [H], 415.5
C-C: [CH2]CC(=O)OOC(C)=O + [c]1ccccc1, 432.8
C-H: CC(=O)OOC(=O)CCc1[c]cccc1 + [H], 469.8
C-H: CC(=O)OOC(=O)CCc1c[c]ccc1 + [H], 471.0
C-H: CC(=O)OOC(=O)CCc1cc[c]cc1 + [H], 472.3

## C=Cc1nc([N+](=O)[O-])c[nH]1

C-N: C=Cc1n[c]c[nH]1 + O=[N+][O-], 318.1
N-H: C=CC1=NC([N+](=O)[O-])=C[N]1 + [H], 387.2
C-H: C=[C]c1nc([N+](=O)[O-])c[nH]1 + [H], 450.0
C-H: [CH]=Cc1nc([N+](=O)[O-])c[nH]1 + [H], 463.3
C-H: C=Cc1nc([N+](=O)[O-])[c][nH]1 + [H], 513.4
C-C: [CH]=C + O=[N+]([O-])c1c[nH][c]n1, 518.4

## OC(O)(CCCl)Cc1ccccc1

C-C: O[C](O)CCCl + [CH2]c1ccccc1, 321.2
C-Cl: [CH2]CC(O)(O)Cc1ccccc1 + [Cl], 353.8
C-C: O[C](O)Cc1ccccc1 + [CH2]CCl, 375.9
C-C: [CH2]C(O)(O)Cc1ccccc1 + [CH2]Cl, 377.9
C-H: OC(O)([CH]c1ccccc1)CCCl + [H], 381.7
C-H: OC(O)(C[CH]Cl)Cc1ccccc1 + [H], 408.8
C-H: OC(O)([CH]CCl)Cc1ccccc1 + [H], 415.0
C-O: [OH] + O[C](CCCl)Cc1ccccc1, 421.1
C-C: [CH2]C(O)(O)CCCl + [c]1ccccc1, 440.2
O-H: [O]C(O)(CCCl)Cc1ccccc1 + [H], 452.0
C-H: OC(O)(CCCl)Cc1[c]cccc1 + [H], 470.8
C-H: OC(O)(CCCl)Cc1c[c]ccc1 + [H], 471.0
C-H: OC(O)(CCCl)Cc1cc[c]cc1 + [H], 472.2